Calculated forces (±0.009 eV/Å), one bond to hydrogen stretched or pressed. Atoms in the order of the SMILES, hydrogens last

| molecule | bond | relaxed length (Å) | length (Å) | force on H, away from its neighbour (eV/Å) | energy above the relaxed shape (eV) |
| --- | --- | --- | --- | --- | --- |
| Nc1ccc(N2C(=O)CC(=O)NC2=O)cc1 | C9–H21 | 1.087 | 1.305 | -4.046 | 0.537 |
| C=CC(=C)[Si](C)(C)C | C8–H21 | 1.091 | 0.960 | 6.368 | 0.366 |
| C#C/C(=C\C=C)C(=O)CC(=O)O | C1–H13 | 1.062 | 0.935 | 7.399 | 0.417 |
| O=C1OC[C@@H]([SiH3])[C@H]1F | C7–H15 | 1.086 | 1.411 | -4.569 | 1.011 |